## Heart of single atoms of O and P, P10O10, computed

Start (Å):
O 0.04 1.64 -0.02
P 0.79 2.96 0.10
O 2.10 3.80 0.11
P 3.46 3.60 -0.03
O 4.59 2.58 -0.03
P 5.01 1.29 -0.06
O 4.63 -0.35 -0.03
P 3.63 -1.40 0.04
O 2.57 -2.55 0.07
P 1.28 -3.48 -0.12
O 0.34 -4.76 -0.11
P -1.29 -3.52 -0.08
O -2.58 -2.52 0.01
P -3.50 -1.45 0.03
O -4.54 -0.26 -0.01
P -4.98 1.15 -0.09
O -4.63 2.56 0.11
P -3.42 3.65 -0.02
O -2.07 3.71 0.02
P -0.64 2.90 0.03

Relaxed: P8O7 and P2O3
Energy released: 999 kcal/mol, ±2%

Heated to 2200 K, 1.5 ps at each temperature: P4O, 2 P2O3, PO2 and PO

## Snake of single atoms of H, O and Si, Si4H4O4

Start (Å):
Si -0.10 0.03 -0.06
O 0.87 1.20 -0.07
H 1.81 1.95 0.09
Si 3.02 1.06 -0.10
O 3.73 -0.24 0.11
H 4.60 -1.53 0.01
Si 5.85 -1.90 -0.01
O 6.74 -0.86 0.05
H 7.53 0.45 -0.06
Si 8.36 1.50 -0.10
O 9.69 1.70 -0.01
H 10.50 0.68 0.09

Relaxed: Si4H4O4
Energy released: 1634 kJ/mol, ±2%

Relaxed positions (Å):
Si (2.22, -0.03, -0.20); O (1.66, 1.40, 0.36); H (2.28, 2.03, 0.75); Si (5.44, -0.07, -0.01); O (3.83, 0.07, 0.15); H (5.66, -3.08, 0.84); Si (6.19, -2.27, 2.03); O (5.98, -0.77, 1.37); H (6.07, 1.87, -2.19); Si (6.52, 1.82, -0.76); O (8.16, 1.64, -0.78); H (8.58, 1.43, -1.61)